# Isomers (computed, isolated molecules, 298.15 K, ±3 kJ/mol)

## C14H20N2O5S

isomer: ΔH relative to the lowest isomer listed (kJ/mol)
- CS(=O)(=O)[C@@H](O)[C@H]1CCCC[C@H]1Oc1cncc(C(N)=O)c1: 0
- CO[C@@H](OC(=O)[C@@]12CSC[C@@H]1CC[C@H]2NO)Oc1cc[nH]c1: 217

## C13H20N2

- CCC[C@@H](C)[C@H]1CCc2nnccc2C1: 0
- CN(C)c1cc(C2CC2)cc(N(C)C)c1: 104

## C11H22N2

- CN(C)[C@@H]1CC[C@H]2NCCCC[C@@H]12: 0
- CC(C)(C)[C@@H]1CC[C@]2(NN)C[C@@H]2C1: 88

## C6H4F3N7O

- O=C(Nc1n[nH]c(C(F)(F)F)n1)c1nnc[nH]1: 0
- O=C(Cn1ncnn1)c1nncn1C(F)(F)F: 196